Vibrations, calculated (gas phase, harmonic)

**O=C(CCc1ccccc1)/N=C\C1CCC1, C14H17NO**

Frequencies (harmonic, cm-1): 17, 44, 50, 59, 73, 107, 138, 160, 167, 207, 309, 346, 355, 391, 411, 451, 491, 514, 581, 617, 628, 652, 670, 712, 764, 783, 785, 793, 825, 861, 914, 919, 924, 944, 970, 977, 981, 988, 989, 1006, 1020, 1032, 1050, 1054, 1097, 1102, 1147, 1172, 1192, 1199, 1203, 1211, 1231, 1236, 1250, 1256, 1260, 1274, 1285, 1332, 1355, 1358, 1370, 1387, 1431, 1467, 1479, 1484, 1489, 1492, 1514, 1533, 1630, 1653, 1718, 1759, 3044, 3052, 3057, 3057, 3072, 3081, 3092, 3099, 3117, 3121, 3126, 3138, 3163, 3179, 3188, 3197, 3205
Zero-point energy: 737 kJ/mol
Entropy at 298.15 K (vibrations below 60 cm^-1 counted as 60): 514.3 J/(mol K)
Rotational constants (GHz): 0.603, 0.573, 0.369

**O=C(CCc1ccccc1)/N=C/F, C10H10FNO**

Frequencies (harmonic, cm-1): 37, 55, 69, 83, 134, 170, 204, 229, 341, 352, 395, 411, 500, 544, 568, 624, 628, 713, 723, 766, 782, 863, 868, 927, 968, 983, 992, 996, 1009, 1018, 1022, 1050, 1098, 1128, 1170, 1177, 1200, 1216, 1230, 1258, 1330, 1353, 1369, 1373, 1393, 1483, 1487, 1498, 1533, 1631, 1652, 1751, 1783, 3058, 3067, 3110, 3128, 3158, 3168, 3180, 3190, 3198, 3209
Zero-point energy: 476 kJ/mol
Entropy at 298.15 K (vibrations below 60 cm^-1 counted as 60): 453.2 J/(mol K)
Rotational constants (GHz): 0.995, 0.731, 0.547